**Isomers, calculated (gas phase, 298.15 K)**

C14H21N3O3S (±0.3 kcal/mol)

isomer: enthalpy above the lowest of these (kcal/mol)
- COC(=O)[C@@]12CCC[C@@H]1C[C@H](S)CN2[C@H](C)c1cnno1: 2.0
- COC(=O)[C@@]12CCC[C@@H]1C[C@@H](S)CN2[C@H](C)c1cnno1: 1.5
- COC(=O)[C@@]12CCC[C@@H]1C[C@H](S)CN2[C@@H](C)c1cnno1: 0.1
- COC(=O)[C@@]12CCC[C@@H]1C[C@@H](S)CN2[C@@H](C)c1cnno1: 0.0

C4H7BrCl2 (±0.3 kcal/mol)

- ClCCC[C@@H](Cl)Br: 3.7
- ClCC[C@@H](Br)CCl: 0.1
- ClC[C@@H](Cl)CCBr: 0.0

C11H11NO3S2 (±0.7 kcal/mol)

- CS(=O)(=O)CC(=S)OCc1ccc(C#N)cc1: 23.5
- NS(=O)(=O)c1ccc(OCc2ccsc2)cc1: 18.8
- CS(=O)(=O)CC(=O)Nc1cccc2cscc12: 0.0